Computed enthalpies of homolysis (isolated molecules, 298.15 K, ±0.5 kcal/mol)

CC(C)CC(=O)C(=O)CS

{"bond": "C-H", "radicals_formed": "[CH2]C(C)CC(=O)C(=O)CS + [H] (hydrogen atom)", "enthalpy_of_homolysis_kcal_per_mol": 102.3}
{"bond": "C-H", "radicals_formed": "C[C](C)CC(=O)C(=O)CS + [H] (hydrogen atom)", "enthalpy_of_homolysis_kcal_per_mol": 95.2}
{"bond": "C-H", "radicals_formed": "CC(C)[CH]C(=O)C(=O)CS + [H] (hydrogen atom)", "enthalpy_of_homolysis_kcal_per_mol": 90.0}
{"bond": "C-C", "radicals_formed": "[CH3] (methyl radical) + C[CH]CC(=O)C(=O)CS", "enthalpy_of_homolysis_kcal_per_mol": 87.8}
{"bond": "S-H", "radicals_formed": "CC(C)CC(=O)C(=O)C[S] + [H] (hydrogen atom)", "enthalpy_of_homolysis_kcal_per_mol": 87.5}
{"bond": "C-C", "radicals_formed": "[CH2]C(C)C + O=[C]C(=O)CS", "enthalpy_of_homolysis_kcal_per_mol": 85.9}
{"bond": "C-C", "radicals_formed": "C[CH]C (isopropyl radical) + [CH2]C(=O)C(=O)CS", "enthalpy_of_homolysis_kcal_per_mol": 81.3}
{"bond": "C-H", "radicals_formed": "CC(C)CC(=O)C(=O)[CH]S + [H] (hydrogen atom)", "enthalpy_of_homolysis_kcal_per_mol": 79.4}
{"bond": "C-C", "radicals_formed": "CC(C)CC(=O)[C]=O + [CH2]S", "enthalpy_of_homolysis_kcal_per_mol": 76.7}
{"bond": "C-C", "radicals_formed": "CC(C)C[C]=O + O=[C]CS", "enthalpy_of_homolysis_kcal_per_mol": 73.9}
{"bond": "C-S", "radicals_formed": "[CH2]C(=O)C(=O)CC(C)C + [SH] (sulfanyl radical)", "enthalpy_of_homolysis_kcal_per_mol": 67.0}

CCC(=O)C(=O)CCC(=O)O

{"bond": "O-H", "radicals_formed": "CCC(=O)C(=O)CCC([O])=O + [H] (hydrogen atom)", "enthalpy_of_homolysis_kcal_per_mol": 110.6}
{"bond": "C-O", "radicals_formed": "CCC(=O)C(=O)CC[C]=O + [OH] (hydroxyl radical)", "enthalpy_of_homolysis_kcal_per_mol": 110.3}
{"bond": "C-H", "radicals_formed": "[CH2]CC(=O)C(=O)CCC(=O)O + [H] (hydrogen atom)", "enthalpy_of_homolysis_kcal_per_mol": 101.7}
{"bond": "C-H", "radicals_formed": "CCC(=O)C(=O)C[CH]C(=O)O + [H] (hydrogen atom)", "enthalpy_of_homolysis_kcal_per_mol": 96.1}
{"bond": "C-C", "radicals_formed": "[CH2]CC(=O)C(=O)CC + O=[C]O", "enthalpy_of_homolysis_kcal_per_mol": 93.9}
{"bond": "C-H", "radicals_formed": "CCC(=O)C(=O)[CH]CC(=O)O + [H] (hydrogen atom)", "enthalpy_of_homolysis_kcal_per_mol": 92.6}
{"bond": "C-H", "radicals_formed": "C[CH]C(=O)C(=O)CCC(=O)O + [H] (hydrogen atom)", "enthalpy_of_homolysis_kcal_per_mol": 89.5}
{"bond": "C-C", "radicals_formed": "[CH2]C (ethyl radical) + O=[C]C(=O)CCC(=O)O", "enthalpy_of_homolysis_kcal_per_mol": 86.4}
{"bond": "C-C", "radicals_formed": "CCC(=O)[C]=O + [CH2]CC(=O)O", "enthalpy_of_homolysis_kcal_per_mol": 85.1}
{"bond": "C-C", "radicals_formed": "[CH3] (methyl radical) + [CH2]C(=O)C(=O)CCC(=O)O", "enthalpy_of_homolysis_kcal_per_mol": 83.4}
{"bond": "C-C", "radicals_formed": "[CH2]C(=O)C(=O)CC + [CH2]C(=O)O", "enthalpy_of_homolysis_kcal_per_mol": 80.4}
{"bond": "C-C", "radicals_formed": "CC[C]=O + O=[C]CCC(=O)O", "enthalpy_of_homolysis_kcal_per_mol": 75.1}

CCC(=O)C(=O)CCC(C)=O

{"bond": "C-H", "radicals_formed": "[CH2]CC(=O)C(=O)CCC(C)=O + [H] (hydrogen atom)", "enthalpy_of_homolysis_kcal_per_mol": 101.6}
{"bond": "C-H", "radicals_formed": "[CH2]C(=O)CCC(=O)C(=O)CC + [H] (hydrogen atom)", "enthalpy_of_homolysis_kcal_per_mol": 96.4}
{"bond": "C-H", "radicals_formed": "CCC(=O)C(=O)C[CH]C(C)=O + [H] (hydrogen atom)", "enthalpy_of_homolysis_kcal_per_mol": 93.2}
{"bond": "C-H", "radicals_formed": "CCC(=O)C(=O)[CH]CC(C)=O + [H] (hydrogen atom)", "enthalpy_of_homolysis_kcal_per_mol": 92.9}
{"bond": "C-H", "radicals_formed": "C[CH]C(=O)C(=O)CCC(C)=O + [H] (hydrogen atom)", "enthalpy_of_homolysis_kcal_per_mol": 89.7}
{"bond": "C-C", "radicals_formed": "CCC(=O)C(=O)CC[C]=O + [CH3] (methyl radical)", "enthalpy_of_homolysis_kcal_per_mol": 86.1}
{"bond": "C-C", "radicals_formed": "CCC(=O)[C]=O + [CH2]CC(C)=O", "enthalpy_of_homolysis_kcal_per_mol": 85.8}
{"bond": "C-C", "radicals_formed": "[CH2]CC(=O)C(=O)CC + C[C]=O (acetyl radical)", "enthalpy_of_homolysis_kcal_per_mol": 85.3}
{"bond": "C-C", "radicals_formed": "[CH2]C (ethyl radical) + CC(=O)CCC(=O)[C]=O", "enthalpy_of_homolysis_kcal_per_mol": 84.6}
{"bond": "C-C", "radicals_formed": "[CH3] (methyl radical) + [CH2]C(=O)C(=O)CCC(C)=O", "enthalpy_of_homolysis_kcal_per_mol": 83.5}
{"bond": "C-C", "radicals_formed": "[CH2]C(=O)C(=O)CC + [CH2]C(C)=O", "enthalpy_of_homolysis_kcal_per_mol": 79.2}
{"bond": "C-C", "radicals_formed": "CC[C]=O + CC(=O)CC[C]=O", "enthalpy_of_homolysis_kcal_per_mol": 75.1}

CCC(=O)C(=O)CN(C)C

{"bond": "C-H", "radicals_formed": "[CH2]CC(=O)C(=O)CN(C)C + [H] (hydrogen atom)", "enthalpy_of_homolysis_kcal_per_mol": 101.7}
{"bond": "C-H", "radicals_formed": "[CH2]N(C)CC(=O)C(=O)CC + [H] (hydrogen atom)", "enthalpy_of_homolysis_kcal_per_mol": 92.6}
{"bond": "C-H", "radicals_formed": "C[CH]C(=O)C(=O)CN(C)C + [H] (hydrogen atom)", "enthalpy_of_homolysis_kcal_per_mol": 89.6}
{"bond": "C-C", "radicals_formed": "[CH3] (methyl radical) + [CH2]C(=O)C(=O)CN(C)C", "enthalpy_of_homolysis_kcal_per_mol": 83.7}
{"bond": "C-C", "radicals_formed": "[CH2]C (ethyl radical) + CN(C)CC(=O)[C]=O", "enthalpy_of_homolysis_kcal_per_mol": 80.9}
{"bond": "C-N", "radicals_formed": "CCC(=O)C(=O)C[N]C + [CH3] (methyl radical)", "enthalpy_of_homolysis_kcal_per_mol": 79.0}
{"bond": "C-C", "radicals_formed": "CCC(=O)[C]=O + [CH2]N(C)C", "enthalpy_of_homolysis_kcal_per_mol": 73.7}
{"bond": "C-C", "radicals_formed": "CC[C]=O + CN(C)C[C]=O", "enthalpy_of_homolysis_kcal_per_mol": 71.2}
{"bond": "C-H", "radicals_formed": "CCC(=O)C(=O)[CH]N(C)C + [H] (hydrogen atom)", "enthalpy_of_homolysis_kcal_per_mol": 70.9}
{"bond": "C-N", "radicals_formed": "[CH2]C(=O)C(=O)CC + C[N]C", "enthalpy_of_homolysis_kcal_per_mol": 70.5}

CCCC(=O)C(=O)CSC

{"bond": "C-H", "radicals_formed": "[CH2]CCC(=O)C(=O)CSC + [H] (hydrogen atom)", "enthalpy_of_homolysis_kcal_per_mol": 101.5}
{"bond": "C-H", "radicals_formed": "C[CH]CC(=O)C(=O)CSC + [H] (hydrogen atom)", "enthalpy_of_homolysis_kcal_per_mol": 98.4}
{"bond": "C-H", "radicals_formed": "[CH2]SCC(=O)C(=O)CCC + [H] (hydrogen atom)", "enthalpy_of_homolysis_kcal_per_mol": 95.0}
{"bond": "C-H", "radicals_formed": "CC[CH]C(=O)C(=O)CSC + [H] (hydrogen atom)", "enthalpy_of_homolysis_kcal_per_mol": 90.4}
{"bond": "C-C", "radicals_formed": "[CH3] (methyl radical) + [CH2]CC(=O)C(=O)CSC", "enthalpy_of_homolysis_kcal_per_mol": 89.9}
{"bond": "C-C", "radicals_formed": "[CH2]CC + CSCC(=O)[C]=O", "enthalpy_of_homolysis_kcal_per_mol": 84.2}
{"bond": "C-C", "radicals_formed": "[CH2]C (ethyl radical) + [CH2]C(=O)C(=O)CSC", "enthalpy_of_homolysis_kcal_per_mol": 82.5}
{"bond": "C-H", "radicals_formed": "CCCC(=O)C(=O)[CH]SC + [H] (hydrogen atom)", "enthalpy_of_homolysis_kcal_per_mol": 82.1}
{"bond": "C-C", "radicals_formed": "CCCC(=O)[C]=O + [CH2]SC", "enthalpy_of_homolysis_kcal_per_mol": 76.7}
{"bond": "C-S", "radicals_formed": "CCCC(=O)C(=O)C[S] + [CH3] (methyl radical)", "enthalpy_of_homolysis_kcal_per_mol": 75.5}
{"bond": "C-C", "radicals_formed": "CCC[C]=O + CSC[C]=O", "enthalpy_of_homolysis_kcal_per_mol": 74.6}
{"bond": "C-S", "radicals_formed": "[CH2]C(=O)C(=O)CCC + C[S]", "enthalpy_of_homolysis_kcal_per_mol": 66.5}

CCCC(=O)C(=O)Cc1ccc(C)cc1

{"bond": "C-H", "radicals_formed": "CCCC(=O)C(=O)Cc1[c]cc(C)cc1 + [H] (hydrogen atom)", "enthalpy_of_homolysis_kcal_per_mol": 112.9}
{"bond": "C-H", "radicals_formed": "CCCC(=O)C(=O)Cc1c[c]c(C)cc1 + [H] (hydrogen atom)", "enthalpy_of_homolysis_kcal_per_mol": 112.6}
{"bond": "C-C", "radicals_formed": "CCCC(=O)C(=O)Cc1cc[c]cc1 + [CH3] (methyl radical)", "enthalpy_of_homolysis_kcal_per_mol": 103.6}
{"bond": "C-H", "radicals_formed": "[CH2]CCC(=O)C(=O)Cc1ccc(C)cc1 + [H] (hydrogen atom)", "enthalpy_of_homolysis_kcal_per_mol": 102.0}
{"bond": "C-H", "radicals_formed": "C[CH]CC(=O)C(=O)Cc1ccc(C)cc1 + [H] (hydrogen atom)", "enthalpy_of_homolysis_kcal_per_mol": 98.0}
{"bond": "C-C", "radicals_formed": "[CH2]C(=O)C(=O)CCC + Cc1cc[c]cc1", "enthalpy_of_homolysis_kcal_per_mol": 97.0}
{"bond": "C-H", "radicals_formed": "CC[CH]C(=O)C(=O)Cc1ccc(C)cc1 + [H] (hydrogen atom)", "enthalpy_of_homolysis_kcal_per_mol": 90.8}
{"bond": "C-C", "radicals_formed": "[CH3] (methyl radical) + [CH2]CC(=O)C(=O)Cc1ccc(C)cc1", "enthalpy_of_homolysis_kcal_per_mol": 90.3}
{"bond": "C-H", "radicals_formed": "[CH2]c1ccc(CC(=O)C(=O)CCC)cc1 + [H] (hydrogen atom)", "enthalpy_of_homolysis_kcal_per_mol": 90.2}
{"bond": "C-C", "radicals_formed": "[CH2]CC + Cc1ccc(CC(=O)[C]=O)cc1", "enthalpy_of_homolysis_kcal_per_mol": 84.7}
{"bond": "C-C", "radicals_formed": "[CH2]C (ethyl radical) + [CH2]C(=O)C(=O)Cc1ccc(C)cc1", "enthalpy_of_homolysis_kcal_per_mol": 83.1}
{"bond": "C-H", "radicals_formed": "CCCC(=O)C(=O)[CH]c1ccc(C)cc1 + [H] (hydrogen atom)", "enthalpy_of_homolysis_kcal_per_mol": 82.4}
{"bond": "C-C", "radicals_formed": "CCC[C]=O + Cc1ccc(C[C]=O)cc1", "enthalpy_of_homolysis_kcal_per_mol": 75.2}
{"bond": "C-C", "radicals_formed": "CCCC(=O)[C]=O + [CH2]c1ccc(C)cc1", "enthalpy_of_homolysis_kcal_per_mol": 72.5}

CN(C)CC(=O)C(=O)CCc1ccccc1

{"bond": "C-H", "radicals_formed": "CN(C)CC(=O)C(=O)CCc1cc[c]cc1 + [H] (hydrogen atom)", "enthalpy_of_homolysis_kcal_per_mol": 113.0}
{"bond": "C-H", "radicals_formed": "CN(C)CC(=O)C(=O)CCc1[c]cccc1 + [H] (hydrogen atom)", "enthalpy_of_homolysis_kcal_per_mol": 112.8}
{"bond": "C-H", "radicals_formed": "CN(C)CC(=O)C(=O)CCc1c[c]ccc1 + [H] (hydrogen atom)", "enthalpy_of_homolysis_kcal_per_mol": 112.6}
{"bond": "C-C", "radicals_formed": "[CH2]CC(=O)C(=O)CN(C)C + [c]1ccccc1 (phenyl radical)", "enthalpy_of_homolysis_kcal_per_mol": 103.3}
{"bond": "C-H", "radicals_formed": "[CH2]N(C)CC(=O)C(=O)CCc1ccccc1 + [H] (hydrogen atom)", "enthalpy_of_homolysis_kcal_per_mol": 93.9}
{"bond": "C-H", "radicals_formed": "CN(C)CC(=O)C(=O)[CH]Cc1ccccc1 + [H] (hydrogen atom)", "enthalpy_of_homolysis_kcal_per_mol": 91.0}
{"bond": "C-H", "radicals_formed": "CN(C)CC(=O)C(=O)C[CH]c1ccccc1 + [H] (hydrogen atom)", "enthalpy_of_homolysis_kcal_per_mol": 88.6}
{"bond": "C-C", "radicals_formed": "CN(C)CC(=O)[C]=O + [CH2]Cc1ccccc1", "enthalpy_of_homolysis_kcal_per_mol": 82.2}
{"bond": "C-N", "radicals_formed": "[CH3] (methyl radical) + C[N]CC(=O)C(=O)CCc1ccccc1", "enthalpy_of_homolysis_kcal_per_mol": 79.8}
{"bond": "C-C", "radicals_formed": "[CH2]N(C)C + O=[C]C(=O)CCc1ccccc1", "enthalpy_of_homolysis_kcal_per_mol": 74.5}
{"bond": "C-H", "radicals_formed": "CN(C)[CH]C(=O)C(=O)CCc1ccccc1 + [H] (hydrogen atom)", "enthalpy_of_homolysis_kcal_per_mol": 71.9}
{"bond": "C-C", "radicals_formed": "[CH2]C(=O)C(=O)CN(C)C + [CH2]c1ccccc1 (benzyl radical)", "enthalpy_of_homolysis_kcal_per_mol": 71.8}
{"bond": "C-C", "radicals_formed": "CN(C)C[C]=O + O=[C]CCc1ccccc1", "enthalpy_of_homolysis_kcal_per_mol": 71.7}
{"bond": "C-N", "radicals_formed": "C[N]C + [CH2]C(=O)C(=O)CCc1ccccc1", "enthalpy_of_homolysis_kcal_per_mol": 71.4}

CN(C)CC(=O)C(=O)Cc1ccc(Cl)cc1

{"bond": "C-H", "radicals_formed": "CN(C)CC(=O)C(=O)Cc1c[c]c(Cl)cc1 + [H] (hydrogen atom)", "enthalpy_of_homolysis_kcal_per_mol": 114.5}
{"bond": "C-H", "radicals_formed": "CN(C)CC(=O)C(=O)Cc1[c]cc(Cl)cc1 + [H] (hydrogen atom)", "enthalpy_of_homolysis_kcal_per_mol": 111.9}
{"bond": "C-C", "radicals_formed": "[CH2]C(=O)C(=O)CN(C)C + Clc1cc[c]cc1", "enthalpy_of_homolysis_kcal_per_mol": 96.8}
{"bond": "C-Cl", "radicals_formed": "CN(C)CC(=O)C(=O)Cc1cc[c]cc1 + [Cl] (chlorine atom)", "enthalpy_of_homolysis_kcal_per_mol": 95.4}
{"bond": "C-H", "radicals_formed": "[CH2]N(C)CC(=O)C(=O)Cc1ccc(Cl)cc1 + [H] (hydrogen atom)", "enthalpy_of_homolysis_kcal_per_mol": 89.1}
{"bond": "C-H", "radicals_formed": "CN(C)CC(=O)C(=O)[CH]c1ccc(Cl)cc1 + [H] (hydrogen atom)", "enthalpy_of_homolysis_kcal_per_mol": 82.4}
{"bond": "C-N", "radicals_formed": "[CH3] (methyl radical) + C[N]CC(=O)C(=O)Cc1ccc(Cl)cc1", "enthalpy_of_homolysis_kcal_per_mol": 79.1}
{"bond": "C-C", "radicals_formed": "[CH2]N(C)C + O=[C]C(=O)Cc1ccc(Cl)cc1", "enthalpy_of_homolysis_kcal_per_mol": 74.1}
{"bond": "C-C", "radicals_formed": "CN(C)C[C]=O + O=[C]Cc1ccc(Cl)cc1", "enthalpy_of_homolysis_kcal_per_mol": 72.1}
{"bond": "C-N", "radicals_formed": "C[N]C + [CH2]C(=O)C(=O)Cc1ccc(Cl)cc1", "enthalpy_of_homolysis_kcal_per_mol": 70.7}
{"bond": "C-H", "radicals_formed": "CN(C)[CH]C(=O)C(=O)Cc1ccc(Cl)cc1 + [H] (hydrogen atom)", "enthalpy_of_homolysis_kcal_per_mol": 70.2}
{"bond": "C-C", "radicals_formed": "CN(C)CC(=O)[C]=O + [CH2]c1ccc(Cl)cc1", "enthalpy_of_homolysis_kcal_per_mol": 68.5}